Deprotonation enthalpies (computed, gas phase, 298.15 K, from a machine-learned potential, ±0.02 eV):

**CC(=O)Nc1ccc(C2CC2)s1**

ion formed	atom	deprotonation enthalpy (eV)
CC(=O)[N-]c1ccc(C2CC2)s1	N	14.801
[CH2-]C(=O)Nc1ccc(C2CC2)s1	C	15.825

**O=C(O)c1cccnc1C(=O)OO**

ion formed	atom	deprotonation enthalpy (eV)
O=C([O-])c1cccnc1C(=O)OO	O	13.811
O=C(O)c1cccnc1C(=O)O[O-]	O	14.774